Heats of reaction (computed, isolated molecules, 298.15 K, ±1.2 kcal/mol):

reaction: type | reaction enthalpy (kcal/mol) | ΔG (kcal/mol)
NCc1cnccc1Cc1ccnc2c1CC(C(F)F)O2 + nitric acid, O[N+](=O)[O-] -> NCc1cnc([N+](=O)[O-])cc1Cc1ccnc2c1CC(C(F)F)O2 + water, O: nitration of the aromatic ring with nitric acid | -28.0 | -26.5
NCc1cnccc1Cc1ccnc2c1CC(C(F)F)O2 + chlorine, ClCl -> NCc1cncc(Cl)c1Cc1ccnc2c1CC(C(F)F)O2 + hydrogen chloride, Cl: chlorination of the aromatic ring | -28.5 | -27.9
NCc1cnccc1Cc1ccnc2c1CC(C(F)F)O2 + chlorine, ClCl -> NCc1cnccc1Cc1c(Cl)cnc2c1CC(C(F)F)O2 + hydrogen chloride, Cl: chlorination of the aromatic ring | -27.4 | -26.9
NCc1cnccc1Cc1ccnc2c1CC(C(F)F)O2 + nitric acid, O[N+](=O)[O-] -> NCc1cncc([N+](=O)[O-])c1Cc1ccnc2c1CC(C(F)F)O2 + water, O: nitration of the aromatic ring with nitric acid | -25.6 | -24.1